Computed bond dissociation enthalpy by substituent (gas phase, 298.15 K, ±0.4 kcal/mol)

substituent	molecule	product	bond dissociation enthalpy (kcal/mol)
hydroxy	C=CCC(O)CO	C=CC[C](O)CO + [H]	94.9
H	C=CCCCO	C=CC[CH]CO + [H]	99.8
2-thienyl	C=CCC(CO)c1cccs1	C=CC[C](CO)c1cccs1 + [H]	86.3
bromo	C=CCC(Br)CO	C=CC[C](Br)CO + [H]	98.7
methyl	C=CCC(C)CO	C=CC[C](C)CO + [H]	97.4
trifluoromethoxy	C=CCC(CO)OC(F)(F)F	C=CC[C](CO)OC(F)(F)F + [H]	101.0
hydroxymethyl	C=CCC(CO)CO	C=CC[C](CO)CO + [H]	98.8